## Calculated conformers (gas phase, atoms numbered as in the SMILES, hydrogens last, from a machine-learned potential, ±0.4 kJ/mol)

### CN[C@H]1OC[C@@](C)(C(=O)O)[C@H]2CCCS[C@@]12C#Cc1ccccc1

conformer,shape,ΔE (kJ/mol)
1,C1-N2-C3-O4 158°; C5-C6-C8-O9 -134°; C6-C8-O10-H35 19°,0.0
2,C1-N2-C3-O4 159°; C5-C6-C8-O9 -164°; C6-C8-O10-H35 -177°,0.2
3,C1-N2-C3-O4 68°; C5-C6-C8-O9 -10°; C6-C8-O10-H35 177°,1.9
4,C1-N2-C3-O4 63°; C5-C6-C8-O9 -132°; C6-C8-O10-H35 0°; hydrogen bond O10-H···N2 1.73 Å,6.8

### CC(=O)NCOC(=O)NC[N+](=O)[O-]

conformer,shape,ΔE (kJ/mol)
1,C1-C2-N4-C5 174°; C2-N4-C5-O6 -89°; N4-C5-O6-C7 -69°; C5-O6-C7-O8 -3°; O6-C7-N9-C10 -167°,0.0
2,C1-C2-N4-C5 174°; C2-N4-C5-O6 -90°; N4-C5-O6-C7 -69°; C5-O6-C7-O8 1°; O6-C7-N9-C10 167°,1.3
3,C1-C2-N4-C5 175°; C2-N4-C5-O6 -87°; N4-C5-O6-C7 -68°; C5-O6-C7-O8 1°; O6-C7-N9-C10 15°,6.1
4,C1-C2-N4-C5 -178°; C2-N4-C5-O6 87°; N4-C5-O6-C7 177°; C5-O6-C7-O8 -2°; O6-C7-N9-C10 166°,13.3
5,C1-C2-N4-C5 176°; C2-N4-C5-O6 -85°; N4-C5-O6-C7 -166°; C5-O6-C7-O8 -1°; O6-C7-N9-C10 -14°,16.9

### CSc1cccnc1C(C)C

conformer,shape,ΔE (kJ/mol)
1,C1-S2-C3-C4 -106°; N7-C8-C9-C10 -63°,0.0
2,C1-S2-C3-C4 74°; N7-C8-C9-C10 -81°,3.5
3,C1-S2-C3-C4 -74°; N7-C8-C9-C10 -115°,11.3